**Deprotonation enthalpies, computed (gas phase, 298.15 K, ±0.5 kcal/mol)**

CC(C)c1ccccc1CO:

ion formed: atom; deprotonation enthalpy (kcal/mol)
- CC(C)c1ccccc1C[O-]: O; 368.9

C#CC1CCC(C(F)(F)F)CC1:

- [C-]#CC1CCC(C(F)(F)F)CC1: C; 374.0